## Vibrations, calculated (isolated molecules, harmonic)

### C=C(C)[C@H](CS)OC(C)=O, C7H12O2S

Harmonic vibrations (cm^-1): 40, 46, 74, 85, 91, 137, 173, 208, 249, 260, 292, 325, 384, 463, 532, 561, 610, 649, 727, 742, 809, 851, 936, 940, 968, 982, 1015, 1056, 1063, 1072, 1080, 1099, 1201, 1276, 1281, 1322, 1367, 1370, 1411, 1418, 1461, 1474, 1481, 1488, 1494, 1506, 1708, 1797, 2702, 3035, 3067, 3076, 3101, 3108, 3135, 3137, 3143, 3146, 3182, 3237
Zero-point energy: 4.875 eV
Entropy at 298.15 K (vibrations below 60 cm^-1 counted as 60): 465.8 J/(mol K)
Rotational constants (GHz): 1.443, 0.762, 0.588

### C=CO[C@H](/C=C/c1ccc(F)cc1)P(C)C, C13H16FOP

Harmonic vibrations (cm^-1): 16, 36, 54, 67, 77, 101, 150, 168, 178, 187, 192, 211, 236, 248, 254, 294, 372, 388, 393, 421, 446, 500, 519, 572, 645, 648, 688, 708, 719, 733, 769, 812, 820, 827, 838, 843, 861, 872, 897, 906, 939, 956, 971, 975, 985, 993, 999, 1032, 1092, 1114, 1178, 1212, 1222, 1237, 1269, 1290, 1312, 1320, 1326, 1327, 1344, 1352, 1364, 1441, 1445, 1463, 1472, 1475, 1484, 1551, 1636, 1656, 1676, 1706, 2999, 3035, 3037, 3125, 3127, 3132, 3132, 3157, 3164, 3178, 3183, 3192, 3201, 3215, 3216, 3273
Zero-point energy: 6.996 eV
Entropy at 298.15 K (vibrations below 60 cm^-1 counted as 60): 557.3 J/(mol K)
Rotational constants (GHz): 0.966, 0.198, 0.178

### C=CO[C@H](/C=C\c1ccc(F)cc1)P(C)C, C13H16FOP

Harmonic vibrations (cm^-1): 23, 43, 50, 72, 89, 114, 144, 168, 175, 212, 230, 238, 253, 268, 297, 327, 344, 382, 415, 426, 466, 488, 552, 572, 634, 676, 682, 705, 709, 726, 736, 777, 816, 830, 838, 843, 853, 865, 884, 912, 961, 962, 970, 979, 987, 1002, 1019, 1033, 1070, 1115, 1178, 1208, 1218, 1233, 1268, 1275, 1313, 1319, 1328, 1337, 1338, 1358, 1429, 1444, 1453, 1469, 1471, 1481, 1485, 1551, 1633, 1656, 1676, 1686, 3026, 3034, 3055, 3115, 3120, 3123, 3135, 3143, 3169, 3174, 3184, 3204, 3211, 3216, 3232, 3269
Zero-point energy: 7.014 eV
Entropy at 298.15 K (vibrations below 60 cm^-1 counted as 60): 547.6 J/(mol K)
Rotational constants (GHz): 0.797, 0.259, 0.229

### C#C[C@]1(Cl)NCSC[C@@]1(N)C(=O)NC(F)(F)F, C8H9ClF3N3OS

Harmonic vibrations (cm^-1): 30, 37, 83, 96, 100, 134, 145, 162, 178, 229, 253, 275, 289, 312, 330, 360, 368, 387, 412, 420, 453, 467, 497, 548, 571, 594, 627, 631, 642, 667, 674, 692, 743, 764, 801, 837, 883, 914, 919, 939, 972, 989, 1023, 1081, 1136, 1149, 1164, 1189, 1229, 1236, 1265, 1277, 1300, 1302, 1315, 1361, 1466, 1476, 1520, 1530, 1665, 1784, 2174, 3043, 3080, 3114, 3145, 3456, 3482, 3492, 3570, 3589
Zero-point energy: 4.900 eV
Entropy at 298.15 K (vibrations below 60 cm^-1 counted as 60): 539.2 J/(mol K)
Rotational constants (GHz): 0.640, 0.277, 0.243